Hydration of the carbonyl group with O by substituent (calculated, gas phase, 298.15 K, ±2 kJ/mol)

{"substituent": "carboxy", "molecule": "NC(=O)CC(=O)C(=O)O", "product": "NC(=O)CC(O)(O)C(=O)O", "reaction_enthalpy_kj_per_mol": -54.2}
{"substituent": "fluoromethyl", "molecule": "NC(=O)CC(=O)CF", "product": "NC(=O)CC(O)(O)CF", "reaction_enthalpy_kj_per_mol": -45.1}
{"substituent": "H", "molecule": "NC(=O)CC=O", "product": "NC(=O)CC(O)O", "reaction_enthalpy_kj_per_mol": -42.3}
{"substituent": "methoxymethyl", "molecule": "COCC(=O)CC(N)=O", "product": "COCC(O)(O)CC(N)=O", "reaction_enthalpy_kj_per_mol": -40.6}
{"substituent": "ethyl", "molecule": "CCC(=O)CC(N)=O", "product": "CCC(O)(O)CC(N)=O", "reaction_enthalpy_kj_per_mol": -30.3}